## Calculated geometry and vibrations (isolated molecules, Å, at the energy minimum)

### CO[C@@H]1C[C@@H](C(F)F)C[C@H]2CCC[C@@H]2C1, C12H20F2O

35
CO[C@@H]1C[C@@H](C(F)F)C[C@H]2CCC[C@@H]2C1 C12H20F2O
C 2.7057 1.6295 -2.3996
O 1.5093 0.9058 -2.2153
C 0.7853 1.2690 -1.0470
C 1.4749 0.7770 0.2213
C 1.4165 -0.7399 0.4163
C 2.6834 -1.2483 1.0567
F 2.8863 -0.6509 2.2659
F 3.7690 -0.9479 0.2905
C 0.2177 -1.1642 1.2655
C -1.1285 -0.9816 0.5835
C -2.3156 -1.2354 1.5210
C -3.5103 -0.4717 0.9038
C -2.9300 0.2807 -0.3041
C -1.4319 0.3967 -0.0201
C -0.6238 0.7244 -1.2685
H 3.4670 1.3675 -1.6615
H 2.5219 2.7076 -2.3526
H 3.0776 1.3754 -3.3881
H 0.7473 2.3652 -0.9919
H 1.0239 1.2697 1.0843
H 2.5114 1.1114 0.1945
H 1.3722 -1.2275 -0.5629
H 2.6824 -2.3261 1.2186
H 0.3196 -2.2167 1.5492
H 0.2359 -0.5898 2.1961
H -1.1861 -1.6908 -0.2525
H -2.5147 -2.2991 1.6462
H -2.0807 -0.8368 2.5101
H -3.9266 0.2290 1.6265
H -4.3169 -1.1408 0.6101
H -3.0612 -0.3084 -1.2156
H -3.4011 1.2486 -0.4732
H -1.2828 1.1645 0.7498
H -0.5290 -0.1852 -1.8680
H -1.1682 1.4389 -1.8890

Harmonic vibrations (cm^-1): 40, 46, 66, 76, 99, 117, 170, 198, 218, 242, 255, 284, 310, 331, 341, 373, 480, 502, 518, 561, 602, 616, 638, 727, 782, 798, 829, 869, 882, 911, 939, 965, 966, 994, 1002, 1032, 1054, 1077, 1084, 1094, 1116, 1127, 1147, 1154, 1158, 1178, 1182, 1186, 1200, 1225, 1246, 1251, 1272, 1278, 1290, 1296, 1316, 1329, 1332, 1338, 1343, 1353, 1375, 1383, 1391, 1399, 1406, 1412, 1428, 1437, 1478, 1486, 1492, 1495, 1499, 1500, 1510, 1522, 1522, 2975, 2982, 2998, 3001, 3011, 3028, 3033, 3035, 3039, 3055, 3061, 3062, 3066, 3075, 3086, 3092, 3094, 3104, 3113, 3136
Zero-point energy: 814.6 kJ/mol
Entropy at 298.15 K (vibrations below 60 cm^-1 counted as 60): 509.5 J/(mol K)
Rotational constants (GHz): 0.807, 0.427, 0.300

### CO[C@@H]1C[C@@H](C(F)F)C[C@H]2CCC[C@H]2C1, C12H20F2O

35
CO[C@@H]1C[C@@H](C(F)F)C[C@H]2CCC[C@H]2C1 C12H20F2O
C 0.0119 0.1930 3.5216
O -0.2254 0.6527 2.2096
C -1.1342 -0.1591 1.4801
C -0.5677 -1.5432 1.1812
C 0.7526 -1.5286 0.4201
C 1.3421 -2.9172 0.3731
F 0.4885 -3.7858 -0.2411
F 1.5527 -3.4020 1.6294
C 0.6342 -0.9771 -1.0029
C 0.7288 0.5403 -1.1034
C 0.8151 0.9974 -2.5707
C 0.2016 2.3925 -2.5793
C -0.9885 2.2145 -1.6446
C -0.4327 1.3768 -0.4819
C -1.5465 0.6266 0.2389
H 0.5862 -0.7367 3.5352
H -0.9291 0.0317 4.0571
H 0.5828 0.9650 4.0295
H -2.0303 -0.3101 2.0973
H -0.4390 -2.0893 2.1160
H -1.3125 -2.0937 0.6026
H 1.4759 -0.9207 0.9723
H 2.2925 -2.9607 -0.1593
H -0.2921 -1.3362 -1.4593
H 1.4456 -1.3893 -1.6124
H 1.6523 0.8344 -0.5971
H 1.8335 0.9585 -2.9568
H 0.2040 0.3349 -3.1913
H 0.9043 3.1145 -2.1565
H -0.0741 2.7366 -3.5751
H -1.7714 1.6528 -2.1639
H -1.4279 3.1518 -1.3042
H 0.0095 2.0593 0.2434
H -2.0553 -0.0540 -0.4493
H -2.2875 1.3702 0.5417

Harmonic vibrations (cm^-1): 22, 62, 73, 112, 116, 141, 169, 212, 241, 242, 278, 298, 314, 343, 349, 419, 495, 496, 531, 549, 568, 586, 686, 704, 773, 834, 868, 874, 876, 922, 930, 946, 956, 974, 1018, 1020, 1040, 1055, 1073, 1084, 1092, 1128, 1144, 1159, 1165, 1177, 1185, 1197, 1206, 1209, 1238, 1257, 1260, 1284, 1298, 1305, 1325, 1326, 1345, 1350, 1357, 1371, 1384, 1386, 1392, 1399, 1401, 1409, 1426, 1432, 1479, 1483, 1488, 1492, 1496, 1502, 1511, 1514, 1524, 2970, 2999, 3008, 3016, 3019, 3024, 3028, 3035, 3039, 3051, 3060, 3060, 3063, 3076, 3087, 3091, 3095, 3098, 3103, 3135
Zero-point energy: 815.9 kJ/mol
Entropy at 298.15 K (vibrations below 60 cm^-1 counted as 60): 498.8 J/(mol K)
Rotational constants (GHz): 0.803, 0.431, 0.320